Calculated geometry (gas phase, Å, at the energy minimum)

15
C3H4BF2N3O2
C 0.14 0.56 0.37
N -0.97 -0.01 -1.47
H 0.60 1.04 1.21
H 0.23 -3.18 -0.33
F -1.22 3.14 0.12
O 1.52 -1.48 2.03
F -0.01 3.06 -1.69
B 0.85 -1.85 0.92
H 1.93 -2.22 2.48
C -0.61 1.04 -0.67
N -0.49 -1.09 -0.97
N 0.20 -0.77 0.16
H -1.90 2.46 -1.63
C -1.01 2.43 -1.01
O 0.75 -3.12 0.48

Structure: OB(O)n1cc(C(F)F)nn1

26
C8H10BClO4S2
Cl -2.48 1.58 1.41
H 0.17 2.67 -1.41
H -2.51 -0.53 2.44
H 0.16 -2.34 2.96
H 0.10 -0.67 -2.80
H 2.01 -2.28 -0.92
O -0.76 2.43 -1.51
C 0.33 0.38 -2.64
H -2.83 1.21 -1.87
O -2.14 0.66 -2.23
H 0.54 1.35 0.83
C 1.51 -1.78 -0.10
S 1.77 0.46 -1.63
O 1.96 1.85 -1.28
C 0.68 0.28 0.88
H 0.67 0.80 -3.59
B -0.91 1.21 -2.08
H -2.81 0.79 3.60
H 1.28 -3.54 1.10
O 2.83 -0.27 -2.24
C 1.29 -0.41 -0.16
C 1.10 -2.48 1.03
C -2.20 0.45 2.77
S -0.50 0.42 3.36
C 0.48 -1.81 2.08
C 0.26 -0.43 2.00

Structure: O=S(=O)(CB(O)O)c1cccc(SCCl)c1